Geometry, computed (gas phase, Å, at the energy minimum):

CN(C(=O)O)[C@H](N)[C@@]1(C#N)O[C@H]1NS(=O)(=O)c1nnnn1C#CCl, C9H9ClN8O5S

Rotational constants (GHz): 0.412, 0.127, 0.118

33
CN(C(=O)O)[C@H](N)[C@@]1(C#N)O[C@H]1NS(=O)(=O)c1nnnn1C#CCl
N -2.349 -2.961 0.472
H 1.631 3.971 0.176
Cl -1.826 -6.253 -3.353
O 0.937 -0.757 2.744
C -0.205 1.599 2.555
O 2.058 -0.586 0.808
N 0.840 1.173 1.623
C -0.920 -1.897 -0.800
H 1.485 -0.256 -0.875
C 0.029 1.069 -1.635
N -2.006 3.450 -0.006
N 1.479 3.353 0.963
C -1.046 2.857 -0.258
C -1.719 -4.090 -1.536
C -1.763 -5.007 -2.309
O 0.666 2.305 -1.906
C 1.214 2.008 0.497
H -0.354 2.664 2.419
H -1.131 1.063 2.359
H -0.923 0.940 -2.132
C 1.325 -0.084 1.653
H 1.326 -1.634 2.661
O 1.160 -2.485 -2.177
O -0.696 -1.218 -3.252
H 0.112 1.408 3.575
N -2.048 -1.838 1.007
C 0.141 2.082 -0.579
H 2.318 3.363 1.527
H 2.075 1.526 0.035
N -1.642 -3.033 -0.695
N -1.156 -1.141 0.241
N 0.830 -0.107 -1.655
S 0.159 -1.484 -2.150

CN(C(=O)O)[C@H](N)[C@@]1(C#N)O[C@@H]1NS(=O)(=O)c1nnnn1C#CCl, C9H9ClN8O5S

Rotational constants (GHz): 0.284, 0.193, 0.156

33
CN(C(=O)O)[C@H](N)[C@@]1(C#N)O[C@@H]1NS(=O)(=O)c1nnnn1C#CCl
N 3.852 -1.850 -0.267
N -1.082 3.452 -0.203
H 0.687 2.407 -0.013
N 3.345 -2.401 0.771
N 2.908 -1.625 -1.226
C 0.046 0.519 1.539
O 1.125 0.262 1.027
C -0.378 2.200 -0.101
C 1.156 -3.054 1.430
C 1.787 -2.069 -0.725
H -2.032 3.323 -0.531
N 2.014 -2.562 0.510
O 0.122 1.716 -2.517
S 0.229 -2.003 -1.572
H 1.561 0.695 -1.360
H 0.264 -0.804 2.811
H -2.188 1.154 2.601
C 0.370 -3.485 2.229
Cl -0.704 -4.069 3.304
H -0.608 4.050 -0.865
H -2.201 2.786 1.914
H -2.907 1.424 1.012
C -0.548 1.298 -1.320
N -3.028 0.584 -1.658
C 0.603 0.567 -1.848
N 0.389 -0.685 -2.513
O -0.405 -0.134 2.626
H 1.013 -0.861 -3.292
C -1.905 0.832 -1.537
C -2.108 1.728 1.688
O 0.171 -3.128 -2.429
N -0.801 1.471 1.093
O -0.745 -1.737 -0.576

CN(C(=O)O)[C@H]1C[C@H](NO)CCN[C@@H]1C(F)(F)F, C9H16F3N3O3

Rotational constants (GHz): 0.436, 0.404, 0.271

34
CN(C(=O)O)[C@H]1C[C@H](NO)CCN[C@@H]1C(F)(F)F
C 0.810 -2.629 0.597
H -0.502 0.338 1.002
N 0.215 -1.559 1.161
C 1.192 0.204 -0.286
C -0.075 -0.397 0.319
H 1.114 3.425 0.456
C -2.544 -0.608 -0.272
H 2.812 2.160 1.780
C -0.926 1.315 -2.203
O 1.128 -3.598 1.491
O 2.738 2.447 0.868
H -0.364 1.517 -3.115
H -0.211 -0.579 -2.554
H 1.515 -4.298 0.955
N 1.316 2.448 0.646
H 2.011 0.081 0.424
F -3.431 -1.162 -1.094
C -0.332 2.113 -1.044
H -0.965 -1.109 2.819
N -0.977 -0.141 -2.071
H -1.016 -1.835 -0.959
C 1.059 1.696 -0.586
H 0.291 -2.322 3.101
H 1.801 1.969 -1.345
F -2.904 0.677 -0.113
H -1.936 1.691 -2.370
H -0.308 3.162 -1.352
H -1.008 2.066 -0.189
O 1.039 -2.756 -0.593
H 0.731 -0.612 2.962
C 0.062 -1.393 2.596
H 1.477 -0.347 -1.179
C -1.123 -0.768 -0.780
F -2.691 -1.194 0.928

CN(C(=O)O)[C@H]1C[C@@H](NO)CCN[C@H]1C(F)(F)F, C9H16F3N3O3

Rotational constants (GHz): 0.577, 0.309, 0.257

34
CN(C(=O)O)[C@H]1C[C@@H](NO)CCN[C@H]1C(F)(F)F
H 1.871 0.738 -3.480
O 0.321 2.523 -2.962
H -2.394 0.408 2.533
N 0.516 0.571 -1.883
H 2.849 -0.849 2.013
F -1.372 -1.613 -2.518
C 1.137 0.160 0.462
F -2.328 0.299 -2.220
H 0.752 -1.276 -1.073
C -1.665 -0.156 1.951
N 2.093 -0.459 2.567
C 1.099 0.063 -3.121
C -2.011 -0.844 -1.611
C 0.863 -0.573 1.776
C 0.074 1.843 -1.819
H 2.137 -0.816 4.428
N -1.828 0.216 0.554
H -1.947 -1.208 2.041
O 1.998 -1.381 3.666
H 2.192 0.052 0.193
H 1.545 -0.905 -2.916
O -0.484 2.363 -0.870
H -1.126 -1.646 0.078
H -0.073 1.127 2.642
H 0.345 -0.056 -3.896
H 0.647 -1.636 1.591
C -0.281 0.057 2.558
H 0.956 1.222 0.607
C 0.326 -0.330 -0.741
H -0.049 3.399 -2.811
H -0.283 -0.358 3.568
F -3.150 -1.466 -1.313
H -1.582 1.182 0.376
C -1.147 -0.650 -0.372

CN(C(=O)O)c1ccc(O)cc1, C8H9NO3

Rotational constants (GHz): 2.393, 0.527, 0.466

21
CN(C(=O)O)c1ccc(O)cc1
C 1.336 -1.182 -1.388
H -0.599 3.380 0.617
H 1.068 2.862 0.362
N -0.332 1.326 0.780
H 2.280 -1.309 -1.901
C 1.108 -0.042 -0.625
C -0.102 0.133 0.037
O -0.699 2.339 2.786
C 0.023 2.604 0.182
C -1.089 -0.844 -0.079
O 0.519 -3.303 -2.205
H -2.033 -0.706 0.426
C -0.623 1.338 2.108
H 1.390 -3.296 -2.607
O -0.831 0.100 2.613
C -0.861 -1.989 -0.823
C 0.354 -2.159 -1.481
H 1.880 0.710 -0.545
H -0.153 2.543 -0.888
H -1.018 0.250 3.545
H -1.617 -2.755 -0.912